## Computed bond dissociation enthalpies (isolated molecules, 298.15 K, machine-learned potential, ±3 kJ/mol)

### CC(=O)Nc1cc2cccc(OC(C)=O)c2[nH]1

bond: radicals formed; bond dissociation enthalpy (kJ/mol)
C-C: [CH3] (methyl radical) + CC(=O)Oc1cccc2cc(N[C]=O)[nH]c12; 378
C-N: C[C]=O (acetyl radical) + CC(=O)Oc1cccc2cc([NH])[nH]c12; 317
C-N: CC([NH])=O + CC(=O)Oc1cccc2c[c][nH]c12; 495
C-O: CC(=O)Nc1cc2ccc[c]c2[nH]1 + CC([O])=O; 420
C-O: CC(=O)Nc1cc2cccc([O])c2[nH]1 + C[C]=O (acetyl radical); 291
C-C: CC(=O)Nc1cc2cccc(O[C]=O)c2[nH]1 + [CH3] (methyl radical); 390
C-H: [CH2]C(=O)Nc1cc2cccc(OC(C)=O)c2[nH]1 + [H] (hydrogen atom); 408
N-H: CC(=O)[N]c1cc2cccc(OC(C)=O)c2[nH]1 + [H] (hydrogen atom); 354
C-H: CC(=O)Nc1[c]c2cccc(OC(C)=O)c2[nH]1 + [H] (hydrogen atom); 505
C-H: CC(=O)Nc1cc2[c]ccc(OC(C)=O)c2[nH]1 + [H] (hydrogen atom); 476
C-H: CC(=O)Nc1cc2c[c]cc(OC(C)=O)c2[nH]1 + [H] (hydrogen atom); 474
C-H: CC(=O)Nc1cc2cc[c]c(OC(C)=O)c2[nH]1 + [H] (hydrogen atom); 479
C-H: [CH2]C(=O)Oc1cccc2cc(NC(C)=O)[nH]c12 + [H] (hydrogen atom); 414
N-H: CC(=O)NC1=Cc2cccc(OC(C)=O)c2[N]1 + [H] (hydrogen atom); 369

### CC(=O)Nc1cc2cccc(S(C)(=O)=O)c2[nH]1

C-C: [CH3] (methyl radical) + CS(=O)(=O)c1cccc2cc(N[C]=O)[nH]c12; 379
C-N: C[C]=O (acetyl radical) + CS(=O)(=O)c1cccc2cc([NH])[nH]c12; 317
C-N: CC([NH])=O + CS(=O)(=O)c1cccc2c[c][nH]c12; 494
C-S: CC(=O)Nc1cc2ccc[c]c2[nH]1 + C[S](=O)=O; 363
C-S: CC(=O)Nc1cc2cccc([S](=O)=O)c2[nH]1 + [CH3] (methyl radical); 301
C-H: [CH2]C(=O)Nc1cc2cccc(S(C)(=O)=O)c2[nH]1 + [H] (hydrogen atom); 409
N-H: CC(=O)[N]c1cc2cccc(S(C)(=O)=O)c2[nH]1 + [H] (hydrogen atom); 362
C-H: CC(=O)Nc1[c]c2cccc(S(C)(=O)=O)c2[nH]1 + [H] (hydrogen atom); 505
C-H: CC(=O)Nc1cc2[c]ccc(S(C)(=O)=O)c2[nH]1 + [H] (hydrogen atom); 473
C-H: CC(=O)Nc1cc2c[c]cc(S(C)(=O)=O)c2[nH]1 + [H] (hydrogen atom); 474
C-H: CC(=O)Nc1cc2cc[c]c(S(C)(=O)=O)c2[nH]1 + [H] (hydrogen atom); 481
C-H: [CH2]S(=O)(=O)c1cccc2cc(NC(C)=O)[nH]c12 + [H] (hydrogen atom); 435
N-H: CC(=O)NC1=Cc2cccc(S(C)(=O)=O)c2[N]1 + [H] (hydrogen atom); 382